**Conformers, calculated (isolated molecules, atoms numbered as in the SMILES, hydrogens last, ±0.1 kcal/mol)**

CN(C)c1ccc(/N=C/[C@@]2(/C=N\O)CCCCO2)cc1

conformer,shape,energy above the lowest (kcal/mol)
1,C1-N2-C4-C5 -163°; C6-C7-N8-C9 -148°; N8-C9-C10-C11 -134°; C9-C10-C11-N12 56°; C11-N12-O13-H31 -178°; C9 on C10 axial; C11 on C10 equatorial,0.00
2,C1-N2-C4-C5 -164°; C6-C7-N8-C9 146°; N8-C9-C10-C11 -102°; C9-C10-C11-N12 -78°; C11-N12-O13-H31 -9°; C9 on C10 equatorial; C11 on C10 axial; hydrogen bond O13-H···O18 1.80 Å,0.75
3,C1-N2-C4-C5 164°; C6-C7-N8-C9 145°; N8-C9-C10-C11 -23°; C9-C10-C11-N12 98°; C11-N12-O13-H31 -178°; C9 on C10 equatorial; C11 on C10 axial,1.84
4,C1-N2-C4-C5 -164°; C6-C7-N8-C9 141°; N8-C9-C10-C11 -149°; C9-C10-C11-N12 53°; C11-N12-O13-H31 180°,3.14

CN(C)c1ccc(/N=C\[C@@]2(/C=N/O)CCCCO2)cc1

conformer,shape,energy above the lowest (kcal/mol)
1,C1-N2-C4-C5 160°; C6-C7-N8-C9 -68°; N8-C9-C10-C11 85°; C9-C10-C11-N12 77°; C11-N12-O13-H31 -180°; C9 on C10 axial; C11 on C10 equatorial,0.00
2,C1-N2-C4-C5 177°; C6-C7-N8-C9 -112°; N8-C9-C10-C11 36°; C9-C10-C11-N12 90°; C11-N12-O13-H31 -180°; C9 on C10 equatorial; C11 on C10 axial,0.08
3,C1-N2-C4-C5 166°; C6-C7-N8-C9 105°; N8-C9-C10-C11 79°; C9-C10-C11-N12 93°; C11-N12-O13-H31 -180°; C9 on C10 equatorial; C11 on C10 axial,0.72
4,C1-N2-C4-C5 174°; C6-C7-N8-C9 107°; N8-C9-C10-C11 92°; C9-C10-C11-N12 96°; C11-N12-O13-H31 -180°; C9 on C10 equatorial; C11 on C10 axial,0.81
5,C1-N2-C4-C5 18°; C6-C7-N8-C9 71°; N8-C9-C10-C11 45°; C9-C10-C11-N12 81°; C11-N12-O13-H31 -179°; C9 on C10 axial; C11 on C10 equatorial,0.98